# Calculated bonds broken and formed (gas phase, 298.15 K, bond dissociation enthalpies in kJ/mol, ±3 kJ/mol)

O=C(NCO)c1cccc(C2CC2)c1 + ClCl (chlorine) → O=C(NCO)c1cccc(C2CC2)c1Cl + Cl (hydrogen chloride); broken C-H in O=C(NCO)c1cccc(C2CC2)c1 459, Cl-Cl in ClCl (chlorine) 242; formed C-Cl in O=C(NCO)c1cccc(C2CC2)c1Cl 382, H-Cl in Cl (hydrogen chloride) 431; ΔH 701 - 813 = -112 kJ/mol

O=C(NCO)c1cccc(CO)c1 + F (hydrogen fluoride) → OCc1cccc(F)c1 + O=CNCO; broken C-C in O=C(NCO)c1cccc(CO)c1 430, F-H in F (hydrogen fluoride) 570; formed C-F in OCc1cccc(F)c1 528, C-H in O=CNCO 398; ΔH 1000 - 926 = 74 kJ/mol